Relaxed molecules: calculated positions (nm); atoms in the order of the SMILES, hydrogens last

Positions:
C1 -0.1841 0.2607 -0.2120
C2 -0.0878 0.2483 -0.0970
O3 -0.0528 0.3438 -0.0305
C4 -0.0354 0.1135 -0.0664
C5 -0.0625 -0.0063 -0.1284
C6 0.0078 -0.1141 -0.0703
C7 0.0864 -0.0721 0.0339
S8 0.1883 -0.1759 0.1317
C9 0.0895 -0.2081 0.2743
O10 0.3016 -0.0992 0.1733
O11 0.2038 -0.2987 0.0599
S12 0.0770 0.0963 0.0621
H13 -0.2172 0.3638 -0.2193
H14 -0.1353 0.2310 -0.3048
H15 -0.2698 0.1952 -0.1971
H16 -0.1294 -0.0159 -0.2127
H17 0.0038 -0.2170 -0.1027
H18 0.1501 -0.2718 0.3385
H19 -0.0011 -0.2596 0.2437
H20 0.0672 -0.1142 0.3240

SMILES: CC(=O)c1ccc(S(C)(=O)=O)s1


Positions:
Cl1 -0.1952 0.3932 -0.0940
C2 -0.2193 0.3059 0.0601
C3 -0.1160 0.2009 0.0787
C4 -0.0841 0.0905 -0.0046
C5 0.0156 0.0273 0.0625
C6 0.0966 -0.0932 0.0346
C7 0.1712 -0.1034 -0.1010
C8 0.1394 -0.2544 -0.1016
C9 0.0248 -0.2254 -0.0024
O10 0.0420 0.0935 0.1770
N11 -0.0416 0.2040 0.1865
H12 -0.2136 0.3783 0.1406
H13 -0.3189 0.2630 0.0557
H14 -0.1274 0.0645 -0.0994
H15 0.1657 -0.1091 0.1172
H16 0.1157 -0.0509 -0.1786
H17 0.2752 -0.0716 -0.1034
H18 0.2189 -0.3117 -0.0543
H19 0.1138 -0.3005 -0.1966
H20 -0.0684 -0.2045 -0.0548
H21 0.0059 -0.2961 0.0780

SMILES: ClCc1cc(C2CCC2)on1


Positions:
O1 0.0332 0.1184 -0.0581
C2 0.0442 0.0286 -0.1377
O3 0.0285 -0.1010 -0.1125
C4 -0.0017 -0.1325 0.0245
C5 0.1244 -0.1364 0.1092
C6 0.0900 -0.1712 0.2514
C7 0.0876 -0.3041 0.2938
C8 0.0514 -0.3364 0.4241
C9 0.0169 -0.2358 0.5138
C10 0.0186 -0.1031 0.4723
C11 0.0547 -0.0712 0.3419
O12 0.0741 0.0422 -0.2668
C13 0.0878 0.1791 -0.3104
C14 -0.0431 0.2405 -0.3462
C15 -0.0919 0.2587 -0.4728
C16 -0.2199 0.3201 -0.4746
C17 -0.2655 0.3469 -0.3487
S18 -0.1542 0.2984 -0.2283
H19 -0.0489 -0.2303 0.0206
H20 -0.0721 -0.0593 0.0635
H21 0.1931 -0.2099 0.0673
H22 0.1722 -0.0386 0.1050
H23 0.1151 -0.3825 0.2244
H24 0.0506 -0.4398 0.4557
H25 -0.0105 -0.2608 0.6153
H26 -0.0079 -0.0245 0.5416
H27 0.0561 0.0322 0.3099
H28 0.1395 0.2354 -0.2332
H29 0.1497 0.1729 -0.3994
H30 -0.0375 0.2289 -0.5611
H31 -0.2752 0.3429 -0.5643
H32 -0.3590 0.3923 -0.3204

SMILES: O=C(OCCc1ccccc1)OCc1cccs1


Positions:
C1 0.1207 -0.1550 -0.2883
C2 0.1473 -0.1309 -0.1733
C3 0.1746 -0.0980 -0.0335
O4 0.2476 -0.2032 0.0255
C5 0.0447 -0.0754 0.0441
O6 0.0852 -0.0563 0.1780
C7 -0.0319 0.0453 -0.0080
S8 -0.1941 0.0486 0.0706
C9 -0.2346 0.2184 0.0308
O10 -0.1684 0.0440 0.2177
H11 0.0996 -0.1778 -0.3899
H12 0.2322 -0.0047 -0.0294
H13 0.2435 -0.1871 0.1205
H14 -0.0164 -0.1659 0.0343
H15 0.0066 -0.0296 0.2282
H16 0.0215 0.1371 0.0173
H17 -0.0481 0.0386 -0.1158
H18 -0.1592 0.2834 0.0748
H19 -0.2384 0.2295 -0.0774
H20 -0.3321 0.2390 0.0740

SMILES: C#C[C@H](O)[C@@H](O)C[S@](C)=O


Positions:
C1 0.2131 -0.3953 0.0577
C2 0.2490 -0.2984 -0.0269
C3 0.1785 -0.1719 -0.0427
C4 0.0636 -0.1235 0.0238
C5 0.0395 0.0006 -0.0313
C6 -0.0649 0.0998 -0.0059
C7 -0.1105 0.1840 -0.1077
C8 -0.2093 0.2784 -0.0822
C9 -0.2645 0.2891 0.0449
C10 -0.2203 0.2050 0.1466
C11 -0.1209 0.1113 0.1215
N12 0.1368 0.0190 -0.1241
N13 0.2229 -0.0835 -0.1322
H14 0.2698 -0.4869 0.0645
H15 0.1266 -0.3854 0.1218
H16 0.3359 -0.3104 -0.0903
H17 0.0044 -0.1729 0.0988
H18 -0.0709 0.1739 -0.2079
H19 -0.2440 0.3425 -0.1619
H20 -0.3415 0.3623 0.0647
H21 -0.2625 0.2130 0.2457
H22 -0.0849 0.0476 0.2011
H23 0.1543 0.1018 -0.1781

SMILES: C=Cc1cc(-c2ccccc2)[nH]n1


Positions:
C1 0.2043 0.0598 -0.0883
S2 0.0965 -0.0800 -0.0561
O3 0.0053 -0.0886 -0.1734
C4 0.0046 -0.0003 0.0757
C5 -0.1214 0.0734 0.0383
C6 -0.1295 -0.0543 0.1160
S7 -0.2019 -0.2051 0.0523
H8 0.2655 0.0327 -0.1741
H9 0.1427 0.1464 -0.1113
H10 0.2675 0.0778 -0.0016
H11 0.0694 0.0385 0.1533
H12 -0.1486 0.0672 -0.0662
H13 -0.1428 0.1669 0.0880
H14 -0.1516 -0.0457 0.2214
H15 -0.1597 -0.1889 -0.0739

SMILES: C[S@](=O)[C@H]1C[C@H]1S